# Proton affinities (calculated, gas phase, 298.15 K, ±0.5 kcal/mol)

## Nc1ncccn1

ion formed,atom,proton affinity (kcal/mol)
Nc1nccc[nH+]1,N,218.9
[NH3+]c1ncccn1,N,203.7

## NNc1cccs1

ion formed,atom,proton affinity (kcal/mol)
[NH3+]Nc1cccs1,N,208.9
N[NH2+]c1cccs1,N,208.3

## CCCC(=N)CC

ion formed,atom,proton affinity (kcal/mol)
CCCC(=[NH2+])CC,N,229.8

## O=CCSCF

ion formed,atom,proton affinity (kcal/mol)
[OH+]=CCSCF,O,190.2
O=CC[SH+]CF,S,186.7

## CSc1nnccc1C

ion formed,atom,proton affinity (kcal/mol)
CSc1n[nH+]ccc1C,N,226.8
CSc1[nH+]nccc1C,N,225.4
C[SH+]c1nnccc1C,S,193.1

## N=Cc1ccc(N)cc1

ion formed,atom,proton affinity (kcal/mol)
Nc1ccc(C=[NH2+])cc1,N,236.0
N=Cc1ccc([NH3+])cc1,N,208.3

## CCN1CCOC(F)C1

ion formed,atom,proton affinity (kcal/mol)
CC[NH+]1CCOC(F)C1,N,225.4
CCN1CC[OH+]C(F)C1,O,188.0

## CCC=NCN(C)C

ion formed,atom,proton affinity (kcal/mol)
CCC=NC[NH+](C)C,N,231.9
CCC=[NH+]CN(C)C,N,228.6

## FC1CN(F)CCO1

ion formed,atom,proton affinity (kcal/mol)
FC1C[NH+](F)CCO1,N,202.8
FC1CN(F)CC[OH+]1,O,179.6